**Geometry (calculated, isolated molecules, Å, at the energy minimum)**

O=[N+]([O-])CC[C@@H](Cl)CCl, C4H7Cl2NO2:

Rotational constants (GHz): 1.272, 0.797, 0.560

16
O=[N+]([O-])CC[C@@H](Cl)CCl
H -2.7426 0.8033 1.0381
C 1.5215 -0.0007 -0.7470
H -0.3749 -0.2013 -1.6869
H 2.0235 -0.6030 -1.4964
O 2.4841 -1.5154 0.7245
C -0.7458 0.5228 0.2892
C 0.0405 -0.3332 -0.6870
C -2.2031 0.1196 0.3921
H -0.0799 -1.3809 -0.4091
H -2.6709 0.0946 -0.5884
H 1.6965 1.0587 -0.9026
N 2.1556 -0.3515 0.5585
O 2.2615 0.5399 1.3890
Cl -0.7308 2.2332 -0.2562
H -0.2887 0.5224 1.2766
Cl -2.3466 -1.5084 1.1057

CN(CO)c1c(O)cccc1/C=N/O, C9H12N2O3:

Rotational constants (GHz): 0.922, 0.539, 0.377

26
CN(CO)c1c(O)cccc1/C=N/O
H 1.0921 -1.9868 -3.0887
H 2.8601 -0.1426 -0.2344
H -0.6597 -1.4407 1.7009
O -2.3894 -1.5417 3.2789
C 0.7053 -1.8743 -1.1388
H -0.3528 -1.9650 -1.3824
C -1.6554 1.7105 0.6936
H -2.4580 1.8511 1.4015
H -1.8479 3.6452 -0.1998
H -3.1610 -1.3307 3.8089
O 1.4425 -1.5077 -2.3346
N 0.8644 -0.9095 -0.1221
H 1.0966 -2.8302 -0.7878
C 2.2142 -0.7480 0.4059
H 2.6642 -1.7332 0.5230
C -0.9505 0.5044 0.6996
C 0.4240 1.3134 -1.1273
C -1.3085 2.7086 -0.2024
C -0.2767 2.5152 -1.1110
C 0.1022 0.2991 -0.2082
N -2.2790 -0.4206 2.4467
H 1.5740 0.2429 -2.2116
C -1.2783 -0.5508 1.6625
O 1.4232 1.1872 -2.0322
H -0.0001 3.2783 -1.8241
H 2.1547 -0.2741 1.3838